Calculated positions (Å), a relaxed molecule. Atoms in the order of the SMILES, hydrogens last

C1: at (-1.14, 1.64, 2.22)
C2: at (-1.16, 0.64, 1.10)
C3: at (-2.29, 0.01, 0.77)
C4: at (-2.44, -0.93, -0.36)
C5: at (-3.77, -1.40, -0.77)
O6: at (-2.91, -2.26, -0.02)
C7: at (0.13, 0.40, 0.41)
C8: at (0.61, -0.90, 0.23)
C9: at (1.83, -1.13, -0.38)
C10: at (2.62, -0.07, -0.84)
C11: at (3.93, -0.33, -1.53)
C12: at (2.15, 1.22, -0.65)
C13: at (0.92, 1.46, -0.03)
H14: at (-2.12, 1.70, 2.71)
H15: at (-0.88, 2.64, 1.86)
H16: at (-0.39, 1.36, 2.96)
H17: at (-3.19, 0.18, 1.36)
H18: at (-1.66, -0.93, -1.10)
H19: at (-4.64, -1.05, -0.24)
H20: at (-3.93, -1.70, -1.80)
H21: at (0.02, -1.74, 0.59)
H22: at (2.19, -2.15, -0.50)
H23: at (3.78, -0.50, -2.59)
H24: at (4.60, 0.52, -1.42)
H25: at (4.42, -1.21, -1.12)
H26: at (2.74, 2.06, -0.99)
H27: at (0.59, 2.48, 0.11)

Bonds of each atom but hydrogen, with their lengths:
C1: C2 1.50, H14 1.10, H15 1.09, H16 1.09
C2: C1 1.50, C3 1.34, C7 1.48
C3: C2 1.34, C4 1.48, H17 1.09
C4: C3 1.48, C5 1.47, O6 1.45, H18 1.08
C5: C4 1.47, O6 1.43, H19 1.08, H20 1.08
O6: C4 1.45, C5 1.43
C7: C2 1.48, C8 1.40, C13 1.39
C8: C7 1.40, C9 1.38, H21 1.09
C9: C8 1.38, C10 1.40, H22 1.09
C10: C9 1.40, C11 1.50, C12 1.39
C11: C10 1.50, H23 1.08, H24 1.09, H25 1.09
C12: C10 1.39, C13 1.40, H26 1.08
C13: C7 1.39, C12 1.40, H27 1.08

Double bond: C2=C3
Aromatic bonds: C7:C8, C7:C13, C8:C9, C9:C10, C10:C12, C12:C13

SMILES: C/C(=C/[C@@H]1CO1)c1ccc(C)cc1